Computed electron affinities of radicals (gas phase, 298.15 K, machine-learned potential, ±2 kJ/mol):

{"radical": "[O]CPCCl", "anion": "[O-]CPCCl", "electron_affinity_kj_per_mol": 222.7}
{"radical": "CN=C(Cc1ccc([NH])cc1)c1ccco1", "anion": "CN=C(Cc1ccc([NH-])cc1)c1ccco1", "electron_affinity_kj_per_mol": 165.4}
{"radical": "[CH2]C(=O)NC=C=Cc1ccccc1", "anion": "[CH2-]C(=O)NC=C=Cc1ccccc1", "electron_affinity_kj_per_mol": 194.7}
{"radical": "CC(=O)[N]C=C=Cc1ccccc1", "anion": "CC(=O)[N-]C=C=Cc1ccccc1", "electron_affinity_kj_per_mol": 262.5}